**Electron affinities of radicals, calculated (gas phase, 298.15 K, from a machine-learned potential, ±0.5 kcal/mol)**

radical: anion | electron affinity (kcal/mol)
- CSCOC(=O)[N]CCl: CSCOC(=O)[N-]CCl | 80.1
- CSCOC(=O)[N]CF: CSCOC(=O)[N-]CF | 75.3
- CSCOC(=O)[N]CN(C)C: CSCOC(=O)[N-]CN(C)C | 69.6